Conformers (calculated, gas phase, atoms numbered as in the SMILES, hydrogens last, machine-learned potential, ±0.1 kcal/mol)

C=C[C@@H](CC(C)=O)N/C=C/OC(C)=O:

conformer,shape,relative energy (kcal/mol)
1,C1-C2-C3-C4 101°; C2-C3-C4-C5 -176°; C3-C4-C5-C6 166°; C2-C3-N8-C9 71°; C3-N8-C9-C10 -11°; hydrogen bond N8-H···O7 2.15 Å,0.00
2,C1-C2-C3-C4 2°; C2-C3-C4-C5 -78°; C3-C4-C5-C6 160°; C2-C3-N8-C9 168°; C3-N8-C9-C10 -15°,1.13
3,C1-C2-C3-C4 12°; C2-C3-C4-C5 65°; C3-C4-C5-C6 -165°; C2-C3-N8-C9 166°; C3-N8-C9-C10 132°; hydrogen bond N8-H···O7 2.20 Å,1.19
4,C1-C2-C3-C4 123°; C2-C3-C4-C5 71°; C3-C4-C5-C6 105°; C2-C3-N8-C9 157°; C3-N8-C9-C10 12°,1.21
5,C1-C2-C3-C4 125°; C2-C3-C4-C5 72°; C3-C4-C5-C6 105°; C2-C3-N8-C9 155°; C3-N8-C9-C10 14°,1.24

C=C[C@@H](CC(C)=O)N/C=C/[SiH3]:

conformer,shape,relative energy (kcal/mol)
1,C1-C2-C3-C4 117°; C2-C3-C4-C5 64°; C3-C4-C5-C6 -170°; C2-C3-N8-C9 73°; C3-N8-C9-C10 -153°; hydrogen bond N8-H···O7 2.20 Å,0.00
2,C1-C2-C3-C4 -1°; C2-C3-C4-C5 -76°; C3-C4-C5-C6 157°; C2-C3-N8-C9 164°; C3-N8-C9-C10 -12°,0.49
3,C1-C2-C3-C4 107°; C2-C3-C4-C5 -77°; C3-C4-C5-C6 158°; C2-C3-N8-C9 158°; C3-N8-C9-C10 9°,0.50
4,C1-C2-C3-C4 6°; C2-C3-C4-C5 177°; C3-C4-C5-C6 50°; C2-C3-N8-C9 76°; C3-N8-C9-C10 11°,0.92
5,C1-C2-C3-C4 104°; C2-C3-C4-C5 -72°; C3-C4-C5-C6 160°; C2-C3-N8-C9 68°; C3-N8-C9-C10 12°,1.27